Conformers, calculated (isolated molecules, atoms numbered as in the SMILES, hydrogens last, machine-learned potential, ±0.1 kcal/mol)

COCON(C/N=N/c1ncccn1)c1cccc(S(N)(=O)=O)c1

{"conformer": "1", "shape": "C1-O2-C3-O4 88°; O2-C3-O4-N5 -78°; C3-O4-N5-C6 -111°; O4-N5-C6-N7 -78°; N5-C6-N7-N8 -128°; hydrogen bond N21-H···N10 2.10 Å", "delta_e_kcal_per_mol": 0.00}
{"conformer": "2", "shape": "C1-O2-C3-O4 -79°; O2-C3-O4-N5 -77°; C3-O4-N5-C6 -105°; O4-N5-C6-N7 -81°; N5-C6-N7-N8 -127°; hydrogen bond N21-H···N10 2.10 Å", "delta_e_kcal_per_mol": 1.04}
{"conformer": "3", "shape": "C1-O2-C3-O4 69°; O2-C3-O4-N5 74°; C3-O4-N5-C6 -108°; O4-N5-C6-N7 -61°; N5-C6-N7-N8 126°", "delta_e_kcal_per_mol": 1.65}
{"conformer": "4", "shape": "C1-O2-C3-O4 86°; O2-C3-O4-N5 -84°; C3-O4-N5-C6 -115°; O4-N5-C6-N7 73°; N5-C6-N7-N8 -132°", "delta_e_kcal_per_mol": 2.50}
{"conformer": "5", "shape": "C1-O2-C3-O4 72°; O2-C3-O4-N5 -170°; C3-O4-N5-C6 123°; O4-N5-C6-N7 -75°; N5-C6-N7-N8 129°", "delta_e_kcal_per_mol": 3.31}

COCON[C@](N)(Cl)[Si@@](C)(CF)n1nnc(C(F)(F)F)n1

{"conformer": "1", "shape": "C1-O2-C3-O4 69°; O2-C3-O4-N5 89°; C3-O4-N5-C6 -109°; O4-N5-C6-N7 72°; N5-C6-N7-H28 -37°; hydrogen bond N5-H···N21 2.29 Å; hydrogen bond N7-H···O2 1.97 Å", "delta_e_kcal_per_mol": 0.00}
{"conformer": "2", "shape": "C1-O2-C3-O4 -94°; O2-C3-O4-N5 79°; C3-O4-N5-C6 -129°; O4-N5-C6-N7 56°; N5-C6-N7-H28 -176°", "delta_e_kcal_per_mol": 1.06}
{"conformer": "3", "shape": "C1-O2-C3-O4 -76°; O2-C3-O4-N5 90°; C3-O4-N5-C6 124°; O4-N5-C6-N7 48°; N5-C6-N7-H28 -48°; hydrogen bond N5-H···N21 2.28 Å", "delta_e_kcal_per_mol": 4.40}
{"conformer": "4", "shape": "C1-O2-C3-O4 -157°; O2-C3-O4-N5 70°; C3-O4-N5-C6 -123°; O4-N5-C6-N7 48°; N5-C6-N7-H28 -61°", "delta_e_kcal_per_mol": 4.59}
{"conformer": "5", "shape": "C1-O2-C3-O4 -73°; O2-C3-O4-N5 -179°; C3-O4-N5-C6 144°; O4-N5-C6-N7 -178°; N5-C6-N7-H28 -172°", "delta_e_kcal_per_mol": 6.25}